**Computed deprotonation enthalpies (isolated molecules, 298.15 K, machine-learned potential, ±0.6 kcal/mol)**

CC(C)c1cc2cccc(C(=O)O)c2[nH]1

ion formed	atom	deprotonation enthalpy (kcal/mol)
CC(C)c1cc2cccc(C(=O)O)c2[n-]1	N	333.5
CC(C)c1cc2cccc(C(=O)[O-])c2[nH]1	O	335.7

CC(C)c1cc2cccc(C(C)C)c2[nH]1

ion formed	atom	deprotonation enthalpy (kcal/mol)
CC(C)c1cc2cccc(C(C)C)c2[n-]1	N	345.7

CC(C)c1cc2cccc(C(N)=O)c2[nH]1

ion formed	atom	deprotonation enthalpy (kcal/mol)
CC(C)c1cc2cccc(C(N)=O)c2[n-]1	N	337.8
CC(C)c1cc2cccc(C([NH-])=O)c2[nH]1	N	348.5